# Calculated reaction energies (isolated molecules, 298.15 K, ±3 kJ/mol)

reaction: heat of reaction (kJ/mol); Gibbs energy of reaction (kJ/mol)
C=Cc1c[nH]c(OC)n1 + O ⇌ COc1nc(C(C)O)c[nH]1: -40; 7
C=Cc1c[nH]c(OC)n1 + O ⇌ COc1nc(CCO)c[nH]1: -36; 12
C=Cc1c[nH]c(S(C)(=O)=O)n1 + [H][H] ⇌ CCc1c[nH]c(S(C)(=O)=O)n1: -118; -83
C=Cc1c[nH]c(S(C)(=O)=O)n1 + O ⇌ CS(=O)(=O)c1nc(CCO)c[nH]1: -36; 12
C=Cc1c[nH]cn1 + O ⇌ OCCc1c[nH]cn1: -38; 10
C=Cc1c[nH]cn1 + ClCl ⇌ C=Cc1nc[nH]c1Cl + Cl: -110; -109